Geometry and vibrations (computed, gas phase, Å, at the energy minimum)

**FC(F)(F)[C@@H]1C=CCC[C@@H]1Cl, C7H8ClF3**

Vibrational wavenumbers, cm⁻¹: 57, 96, 146, 172, 208, 261, 304, 346, 369, 424, 526, 539, 580, 597, 647, 695, 732, 789, 866, 881, 946, 966, 987, 1002, 1038, 1095, 1111, 1153, 1199, 1201, 1212, 1262, 1283, 1318, 1331, 1350, 1379, 1386, 1400, 1438, 1479, 1492, 1709, 3020, 3036, 3042, 3080, 3107, 3123, 3169, 3192
Zero-point energy: 375 kJ/mol
Entropy at 298.15 K (vibrations below 60 cm^-1 counted as 60): 409.9 J/(mol K)
Rotational constants (GHz): 1.483, 0.799, 0.657

19
C7H8ClF3
C -0.8464 0.7440 -0.3005
H 2.2585 -0.6857 0.3835
H -1.4711 -2.4632 0.7973
C -1.6455 -0.3617 0.3698
C 1.1822 -0.6254 0.2939
H -1.3172 -2.0759 -0.8997
F 2.5696 1.9531 0.4226
F 1.9722 1.3834 -1.5580
H 0.4689 1.1151 1.2960
H -1.6388 -0.1588 1.4441
H -2.6795 -0.3195 0.0319
Cl -0.8736 0.4995 -2.0773
F 0.9045 2.9445 -0.5237
C 0.4481 -1.7357 0.2253
C 0.5693 0.7480 0.2684
C 1.5032 1.7572 -0.3710
H 0.9500 -2.6947 0.2380
H -1.3091 1.7137 -0.1431
C -1.0454 -1.7378 0.1028

**FC(F)(F)[C@@H]1C=CCC[C@H]1Cl, C7H8ClF3**

Vibrational wavenumbers, cm⁻¹: 50, 88, 148, 176, 206, 266, 306, 338, 387, 427, 506, 541, 572, 592, 652, 726, 751, 792, 850, 890, 931, 951, 997, 1004, 1047, 1088, 1125, 1156, 1174, 1207, 1214, 1274, 1282, 1298, 1346, 1357, 1378, 1388, 1397, 1438, 1480, 1493, 1710, 3040, 3062, 3066, 3083, 3114, 3123, 3168, 3194
Zero-point energy: 376 kJ/mol
Entropy at 298.15 K (vibrations below 60 cm^-1 counted as 60): 410.7 J/(mol K)
Rotational constants (GHz): 1.424, 0.747, 0.633

19
C7H8ClF3
C 0.7263 -0.0891 -0.8517
H 1.2740 0.1094 2.5681
H -1.7015 -0.6213 0.3689
H -1.1904 0.3081 2.5277
F 0.0819 -1.3649 -2.7320
Cl -0.1791 2.4572 -0.9168
F 1.6860 -2.1327 -1.5170
C -1.4223 0.4329 0.3934
C 0.7358 0.1810 1.6313
C 0.5309 -1.4611 -1.4730
C -0.5822 0.7057 -0.8416
F -0.3440 -2.2213 -0.8048
H 1.4232 0.4096 -1.5283
C 1.3510 -0.1984 0.5112
H -1.1471 0.5120 -1.7487
H 2.3600 -0.5849 0.5509
C -0.6568 0.7292 1.6751
H -0.6085 1.8079 1.8436
H -2.3373 1.0207 0.3439